Proton affinities of Cc1ncn(P(C)C)n1 (computed, isolated molecules, 298.15 K, ±2 kJ/mol)

| ion formed | atom | proton affinity (kJ/mol) |
| --- | --- | --- |
| Cc1nn(P(C)C)c[nH+]1 | N | 943 |
| Cc1ncn(P(C)C)[nH+]1 | N | 904 |
| Cc1ncn([PH+](C)C)n1 | P | 892 |